# Computed acidities (isolated molecules, 298.15 K, ±0.6 kcal/mol)

## COC(=O)n1nnc(F)c1OCC=O

ion formed: atom, deprotonation enthalpy (kcal/mol)
- COC(=O)n1nnc(F)c1O[CH-]C=O: C, 340.0

## COC(C(F)(F)F)S(=O)(=O)c1cc(C=O)oc1S(N)(=O)=O

- COC(C(F)(F)F)S(=O)(=O)c1cc(C=O)oc1S([NH-])(=O)=O: N, 319.5
- CO[C-](C(F)(F)F)S(=O)(=O)c1cc(C=O)oc1S(N)(=O)=O: C, 329.7

## COC(C(N)=O)N(CN)c1cc(Br)c(Cl)c(CO)c1

- COC(C([NH-])=O)N(CN)c1cc(Br)c(Cl)c(CO)c1: N, 346.0
- COC(C(N)=O)N(CN)c1cc(Br)c(Cl)c(C[O-])c1: O, 348.4
- CO[C-](C(N)=O)N(CN)c1cc(Br)c(Cl)c(CO)c1: C, 353.4

## COC(C)(C#Cc1nnc[nH]1)CS(C)(=O)=O

- COC(C)(C#Cc1nnc[n-]1)CS(C)(=O)=O: N, 328.7
- COC(C)(C#Cc1nnc[nH]1)[CH-]S(C)(=O)=O: C, 347.9
- [CH2-]S(=O)(=O)CC(C)(C#Cc1nnc[nH]1)OC: C, 351.1

## COC(C)(C)c1ccccc1C(C)c1ncc(N)cn1

- COC(C)(C)c1ccccc1C(C)c1ncc([NH-])cn1: N, 354.6

## COC(C)(CNC(C)=O)C1CCCC1

- COC(C)(C[N-]C(C)=O)C1CCCC1: N, 355.9
- [CH2-]C(=O)NCC(C)(OC)C1CCCC1: C, 374.1

## COC(C)(OC(=O)c1nn[nH]c1OB(O)O)[Si](C)(C)CO

- COC(C)(OC(=O)c1nn[nH]c1OB([O-])O)[Si](C)(C)CO: O, 320.3
- COC(C)(OC(=O)c1nn[n-]c1OB(O)O)[Si](C)(C)CO: N, 321.9

## COC(C)C(=NO)c1cnn(C=NO)n1

- COC(C)C(=N[O-])c1cnn(C=NO)n1: O, 336.8
- COC(C)C(=NO)c1cnn(C=N[O-])n1: O, 340.7